Enthalpies of homolysis (computed, isolated molecules, 298.15 K, some bonds left out, ±2 kJ/mol):

**O=C(C=CCCl)OO**

bond: radicals formed | enthalpy of homolysis (kJ/mol)
C-C: [CH]=CC(=O)OO + [CH2]Cl | 423.6
C-Cl: [CH2]C=CC(=O)OO + chlorine atom ([Cl]) | 278.7
C-O: O=[C]C=CCCl + [O]O | 344.4
O-O: [O]C(=O)C=CCCl + hydroxyl radical ([OH]) | 193.6
C-H: O=C([C]=CCCl)OO + hydrogen atom ([H]) | 478.7
C-H: O=C(C=[C]CCl)OO + hydrogen atom ([H]) | 462.5
C-H: O=C(C=C[CH]Cl)OO + hydrogen atom ([H]) | 342.2
O-H: [O]OC(=O)C=CCCl + hydrogen atom ([H]) | 408.0

**CC(CCc1ccccc1)CN(C)C**

C-C: methyl radical ([CH3]) + CN(C)C[CH]CCc1ccccc1 | 364.4
C-C: C[CH]CN(C)C + [CH2]Cc1ccccc1 | 368.7
C-C: [CH2]C(C)CN(C)C + benzyl radical ([CH2]c1ccccc1) | 323.5
C-C: [CH2]CC(C)CN(C)C + phenyl radical ([c]1ccccc1) | 429.1
C-C: C[CH]CCc1ccccc1 + [CH2]N(C)C | 333.8
C-N: [CH2]C(C)CCc1ccccc1 + C[N]C | 332.3
C-N: C[N]CC(C)CCc1ccccc1 + methyl radical ([CH3]) | 325.5
C-H: [CH2]C(CCc1ccccc1)CN(C)C + hydrogen atom ([H]) | 424.4
C-H: C[C](CCc1ccccc1)CN(C)C + hydrogen atom ([H]) | 396.9
C-H: CC([CH]Cc1ccccc1)CN(C)C + hydrogen atom ([H]) | 415.5
C-H: CC(C[CH]c1ccccc1)CN(C)C + hydrogen atom ([H]) | 363.7
C-H: CC(CCc1[c]cccc1)CN(C)C + hydrogen atom ([H]) | 470.1
C-H: CC(CCc1c[c]ccc1)CN(C)C + hydrogen atom ([H]) | 470.2
C-H: CC(CCc1cc[c]cc1)CN(C)C + hydrogen atom ([H]) | 469.7
C-H: CC([CH]N(C)C)CCc1ccccc1 + hydrogen atom ([H]) | 382.3
C-H: [CH2]N(C)CC(C)CCc1ccccc1 + hydrogen atom ([H]) | 388.3

**O=[N+]([O-])c1ccc(C=CCl)cc1**

C-C: O=[N+]([O-])c1cc[c]cc1 + [CH]=CCl | 490.4
C-Cl: [CH]=Cc1ccc([N+](=O)[O-])cc1 + chlorine atom ([Cl]) | 393.6
C-H: O=[N+]([O-])c1[c]cc(C=CCl)cc1 + hydrogen atom ([H]) | 483.8
C-H: O=[N+]([O-])c1c[c]c(C=CCl)cc1 + hydrogen atom ([H]) | 470.8
C-H: O=[N+]([O-])c1ccc([C]=CCl)cc1 + hydrogen atom ([H]) | 434.2
C-H: O=[N+]([O-])c1ccc(C=[C]Cl)cc1 + hydrogen atom ([H]) | 452.7
C-N: O=[N+][O-] + ClC=Cc1cc[c]cc1 | 308.2

**COC1CCCCCC1**

C-O: methyl radical ([CH3]) + [O]C1CCCCCC1 | 347.6
C-O: methoxy radical (C[O]) + [CH]1CCCCCC1 | 351.4
C-H: [CH2]OC1CCCCCC1 + hydrogen atom ([H]) | 397.3
C-H: CO[C]1CCCCCC1 + hydrogen atom ([H]) | 390.8
C-H: COC1[CH]CCCCC1 + hydrogen atom ([H]) | 404.1
C-H: COC1C[CH]CCCC1 + hydrogen atom ([H]) | 402.7
C-H: COC1CC[CH]CCC1 + hydrogen atom ([H]) | 401.7

**C[Si](C)(C)C=C[SiH3]**

C-Si: methyl radical ([CH3]) + C[Si](C)C=C[SiH3] | 390.9
C-Si: C[Si](C)C + [CH]=C[SiH3] | 411.2
C-Si: [CH]=C[Si](C)(C)C + [SiH3] | 389.1
C-H: [CH2][Si](C)(C)C=C[SiH3] + hydrogen atom ([H]) | 428.6
C-H: C[Si](C)(C)[C]=C[SiH3] + hydrogen atom ([H]) | 414.1
C-H: C[Si](C)(C)C=[C][SiH3] + hydrogen atom ([H]) | 415.7
Si-H: C[Si](C)(C)C=C[SiH2] + hydrogen atom ([H]) | 375.9

**N=C(N)Cc1ccc(N)cc1**

C-N: N=[C]Cc1ccc(N)cc1 + amino radical ([NH2]) | 411.1
C-C: N=[C]N + [CH2]c1ccc(N)cc1 | 325.0
C-C: [CH2]C(=N)N + Nc1cc[c]cc1 | 408.9
C-N: N=C(N)Cc1cc[c]cc1 + amino radical ([NH2]) | 437.0
N-H: [N]=C(N)Cc1ccc(N)cc1 + hydrogen atom ([H]) | 399.8
N-H: [NH]C(=N)Cc1ccc(N)cc1 + hydrogen atom ([H]) | 421.5
C-H: N=C(N)[CH]c1ccc(N)cc1 + hydrogen atom ([H]) | 359.5
C-H: N=C(N)Cc1[c]cc(N)cc1 + hydrogen atom ([H]) | 471.1
C-H: N=C(N)Cc1c[c]c(N)cc1 + hydrogen atom ([H]) | 473.8
N-H: [NH]c1ccc(CC(=N)N)cc1 + hydrogen atom ([H]) | 380.4